**Bond lengths and angles of COC(=O)/C=C\C=C\C(F)F (computed, isolated molecules, atoms numbered as in the SMILES, hydrogens last)**

bond: length (Å)
- C1-O2: 1.431
- O2-C3: 1.345
- C3=O4: 1.208
- C3-C5: 1.477
- C5=C6: 1.344
- C6-C7: 1.452
- C7=C8: 1.338
- C8-C9: 1.490
- C9-F10: 1.364
- C9-F11: 1.353

angle: value (degrees)
- C1-O2-C3: 114.3
- O2-C3-O4: 123.1
- O2-C3-C5: 109.8
- O4-C3-C5: 127.1
- C3-C5-C6: 125.0
- C5-C6-C7: 127.1
- C6-C7-C8: 120.7
- C7-C8-C9: 123.5
- C8-C9-F10: 109.4
- C8-C9-F11: 111.5
- F10-C9-F11: 107.4